# Bond strengths (computed, gas phase, 298.15 K, machine-learned potential, ±2 kJ/mol)

## CSc1nnn[nH]1

{"bond": "N-H", "radicals_formed": "CSC1=NN=N[N]1 + [H]", "bond_dissociation_enthalpy_kj_per_mol": 413}
{"bond": "C-H", "radicals_formed": "[CH2]Sc1nnn[nH]1 + [H]", "bond_dissociation_enthalpy_kj_per_mol": 405}
{"bond": "C-S", "radicals_formed": "C[S] + [c]1nnn[nH]1", "bond_dissociation_enthalpy_kj_per_mol": 401}
{"bond": "C-S", "radicals_formed": "[CH3] + [S]c1nnn[nH]1", "bond_dissociation_enthalpy_kj_per_mol": 303}

## O=C(O)CSCS

{"bond": "C-O", "radicals_formed": "O=[C]CSCS + [OH]", "bond_dissociation_enthalpy_kj_per_mol": 456}
{"bond": "O-H", "radicals_formed": "[O]C(=O)CSCS + [H]", "bond_dissociation_enthalpy_kj_per_mol": 451}
{"bond": "C-H", "radicals_formed": "O=C(O)CS[CH]S + [H]", "bond_dissociation_enthalpy_kj_per_mol": 379}
{"bond": "S-H", "radicals_formed": "O=C(O)CSC[S] + [H]", "bond_dissociation_enthalpy_kj_per_mol": 366}
{"bond": "C-H", "radicals_formed": "O=C(O)[CH]SCS + [H]", "bond_dissociation_enthalpy_kj_per_mol": 360}
{"bond": "C-C", "radicals_formed": "O=[C]O + [CH2]SCS", "bond_dissociation_enthalpy_kj_per_mol": 356}
{"bond": "C-S", "radicals_formed": "[CH2]C(=O)O + [S]CS", "bond_dissociation_enthalpy_kj_per_mol": 291}
{"bond": "C-S", "radicals_formed": "O=C(O)C[S] + [CH2]S", "bond_dissociation_enthalpy_kj_per_mol": 291}
{"bond": "C-S", "radicals_formed": "[CH2]SCC(=O)O + [SH]", "bond_dissociation_enthalpy_kj_per_mol": 287}

## c1ncc2c(n1)OCC2

{"bond": "C-H", "radicals_formed": "[c]1ncc2c(n1)OCC2 + [H]", "bond_dissociation_enthalpy_kj_per_mol": 456}
{"bond": "C-H", "radicals_formed": "[c]1ncnc2c1CCO2 + [H]", "bond_dissociation_enthalpy_kj_per_mol": 449}
{"bond": "C-H", "radicals_formed": "[CH]1Cc2cncnc2O1 + [H]", "bond_dissociation_enthalpy_kj_per_mol": 400}
{"bond": "C-H", "radicals_formed": "[CH]1COc2ncncc21 + [H]", "bond_dissociation_enthalpy_kj_per_mol": 359}

## C=CC(=C)c1cccs1

{"bond": "C-H", "radicals_formed": "C=CC(=C)c1cc[c]s1 + [H]", "bond_dissociation_enthalpy_kj_per_mol": 492}
{"bond": "C-H", "radicals_formed": "C=CC(=C)c1c[c]cs1 + [H]", "bond_dissociation_enthalpy_kj_per_mol": 482}
{"bond": "C-H", "radicals_formed": "C=CC(=C)c1[c]ccs1 + [H]", "bond_dissociation_enthalpy_kj_per_mol": 481}
{"bond": "C-H", "radicals_formed": "[CH]=C(C=C)c1cccs1 + [H]", "bond_dissociation_enthalpy_kj_per_mol": 473}
{"bond": "C-H", "radicals_formed": "[CH]=CC(=C)c1cccs1 + [H]", "bond_dissociation_enthalpy_kj_per_mol": 468}
{"bond": "C-C", "radicals_formed": "C=[C]C=C + [c]1cccs1", "bond_dissociation_enthalpy_kj_per_mol": 462}
{"bond": "C-C", "radicals_formed": "[CH]=C + C=[C]c1cccs1", "bond_dissociation_enthalpy_kj_per_mol": 438}
{"bond": "C-H", "radicals_formed": "C=[C]C(=C)c1cccs1 + [H]", "bond_dissociation_enthalpy_kj_per_mol": 425}

## O=Cc1ccccc1O

{"bond": "C-O", "radicals_formed": "O=Cc1[c]cccc1 + [OH]", "bond_dissociation_enthalpy_kj_per_mol": 496}
{"bond": "C-H", "radicals_formed": "O=Cc1ccc[c]c1O + [H]", "bond_dissociation_enthalpy_kj_per_mol": 482}
{"bond": "C-H", "radicals_formed": "O=Cc1c[c]ccc1O + [H]", "bond_dissociation_enthalpy_kj_per_mol": 478}
{"bond": "C-H", "radicals_formed": "O=Cc1[c]cccc1O + [H]", "bond_dissociation_enthalpy_kj_per_mol": 473}
{"bond": "C-H", "radicals_formed": "O=Cc1cc[c]cc1O + [H]", "bond_dissociation_enthalpy_kj_per_mol": 471}
{"bond": "C-C", "radicals_formed": "[CH]=O + Oc1[c]cccc1", "bond_dissociation_enthalpy_kj_per_mol": 444}
{"bond": "O-H", "radicals_formed": "[O]c1ccccc1C=O + [H]", "bond_dissociation_enthalpy_kj_per_mol": 399}
{"bond": "C-H", "radicals_formed": "O=[C]c1ccccc1O + [H]", "bond_dissociation_enthalpy_kj_per_mol": 390}

## NN1CCC(C(=O)O)C1

{"bond": "O-H", "radicals_formed": "NN1CCC(C([O])=O)C1 + [H]", "bond_dissociation_enthalpy_kj_per_mol": 458}
{"bond": "C-O", "radicals_formed": "NN1CCC([C]=O)C1 + [OH]", "bond_dissociation_enthalpy_kj_per_mol": 458}
{"bond": "C-H", "radicals_formed": "NN1C[CH]C(C(=O)O)C1 + [H]", "bond_dissociation_enthalpy_kj_per_mol": 412}
{"bond": "C-H", "radicals_formed": "NN1[CH]CC(C(=O)O)C1 + [H]", "bond_dissociation_enthalpy_kj_per_mol": 385}
{"bond": "C-H", "radicals_formed": "NN1[CH]C(C(=O)O)CC1 + [H]", "bond_dissociation_enthalpy_kj_per_mol": 380}
{"bond": "C-C", "radicals_formed": "NN1C[CH]CC1 + O=[C]O", "bond_dissociation_enthalpy_kj_per_mol": 378}
{"bond": "C-H", "radicals_formed": "NN1CC[C](C(=O)O)C1 + [H]", "bond_dissociation_enthalpy_kj_per_mol": 375}
{"bond": "N-H", "radicals_formed": "[NH]N1CCC(C(=O)O)C1 + [H]", "bond_dissociation_enthalpy_kj_per_mol": 340}
{"bond": "N-N", "radicals_formed": "[NH2] + O=C(O)C1CC[N]C1", "bond_dissociation_enthalpy_kj_per_mol": 254}